Conformers, calculated (isolated molecules, atoms numbered as in the SMILES, hydrogens last, ±0.4 kJ/mol)

**N#Cc1ccc(CC(=O)/C=C(/O)C(F)F)cc1**

conformer  shape                                                                                                 ΔE (kJ/mol)
1          C5-C6-C7-C8 119°; C6-C7-C8-O9 106°; C7-C8-C10-C11 -176°; C10-C11-O12-H23 -173°; C10-C11-C13-F14 155°  0.00
2          C5-C6-C7-C8 67°; C6-C7-C8-O9 -109°; C7-C8-C10-C11 -175°; C10-C11-O12-H23 -173°; C10-C11-C13-F14 -89°  0.25
3          C5-C6-C7-C8 66°; C6-C7-C8-O9 -9°; C7-C8-C10-C11 -176°; C10-C11-O12-H23 -172°; C10-C11-C13-F14 153°    1.89

**N#Cc1ccc(CC(=O)/C=C(\O)C(F)F)cc1**

conformer  shape                                                                                                                               ΔE (kJ/mol)
1          C5-C6-C7-C8 113°; C6-C7-C8-O9 101°; C7-C8-C10-C11 178°; C10-C11-O12-H23 1°; C10-C11-C13-F14 7°; hydrogen bond O12-H···O9 1.68 Å     0.00
2          C5-C6-C7-C8 69°; C6-C7-C8-O9 -104°; C7-C8-C10-C11 -178°; C10-C11-O12-H23 -1°; C10-C11-C13-F14 -7°; hydrogen bond O12-H···O9 1.68 Å  0.00
3          C5-C6-C7-C8 -69°; C6-C7-C8-O9 106°; C7-C8-C10-C11 178°; C10-C11-O12-H23 -1°; C10-C11-C13-F14 -8°; hydrogen bond O12-H···O9 1.68 Å   0.41
4          C5-C6-C7-C8 -71°; C6-C7-C8-O9 12°; C7-C8-C10-C11 -178°; C10-C11-O12-H23 1°; C10-C11-C13-F14 -110°; hydrogen bond O12-H···O9 1.68 Å  2.44